Computed proton affinities of CC(=O)C=CCOO (isolated molecules, 298.15 K, ±1.9 kJ/mol)

ion formed	atom	proton affinity (kJ/mol)
CC(=[OH+])C=CCOO	O	859.2
CC(=O)C=CC[OH+]O	O	741.8